## Geometry (computed, gas phase, Å, at the energy minimum)

### C=C(/C=C/c1cccs1)OC, C9H10OS

21
C=C(/C=C/c1cccs1)OC
C 0.9500 -0.5117 -1.5643
H -2.4701 -1.4271 1.9792
C 2.3078 -0.7852 -3.4415
C -2.1254 -0.4529 2.2863
C 1.9350 0.0388 -2.3479
S 0.4811 -2.0543 -2.1810
H -0.9597 1.4586 3.8625
H -2.5631 -0.0143 3.1670
H 2.3694 1.0045 -2.1364
C -1.1400 2.0394 2.9568
C -1.1708 0.1490 1.5557
C 1.6000 -1.9522 -3.4744
H -2.2095 2.2299 2.8563
H 1.6747 -2.7557 -4.1869
H 0.7409 1.0570 -0.1075
O -0.6376 1.3684 1.8186
H -0.6040 2.9808 3.0128
H 3.0625 -0.5267 -4.1674
C -0.5997 -0.4769 0.3719
C 0.3597 0.0821 -0.3832
H -1.0013 -1.4516 0.1232

Rotational constants (GHz): 2.943, 0.410, 0.361

### C=C(/C=C\c1cccs1)OC, C9H10OS

21
C=C(/C=C\c1cccs1)OC
C -0.9218 1.0600 -0.7858
H -1.6143 1.7911 -1.1898
C 2.2153 -1.8073 -0.1065
H -2.8226 2.2547 0.7290
H 1.5334 -0.3404 -3.6006
C 1.7569 -0.7712 -2.6384
C -0.0474 0.5813 -1.6953
C 1.0271 -0.3906 -1.5744
H 3.1927 -1.4021 -0.3721
H -1.3520 -0.1629 4.0046
H 2.5573 -1.4891 -2.5770
H 2.0223 -2.7067 -0.6931
H -3.1106 1.6529 3.2718
H 2.1905 -2.0452 0.9522
C -2.2126 1.5356 1.2559
O 1.2006 -0.8462 -0.3129
C -2.3702 1.2124 2.6229
C -1.1962 0.8449 0.6261
C -1.4663 0.2697 3.0246
S -0.4314 -0.2181 1.7555
H -0.1505 0.9772 -2.6967

Rotational constants (GHz): 2.148, 0.633, 0.490

### C=C(/C=C/c1cccs1)[Si](C)(C)C, C11H16SSi

29
C=C(/C=C/c1cccs1)[Si](C)(C)C
C 2.1200 -4.0721 1.8980
C 0.8059 2.5763 -0.2889
H 2.0558 -4.9203 2.5619
H -0.1417 1.6071 -3.2887
C -2.0614 3.0365 -1.1633
C -1.3687 0.4986 0.3801
C 3.2122 -3.8099 1.1168
H -3.2317 1.4985 0.6526
H 1.1174 3.3474 -0.9960
H -1.3225 0.3629 -2.8773
Si -0.7486 1.7344 -0.8995
C 0.6478 -0.9741 0.3854
H 0.6268 3.0579 0.6733
C 1.4106 -2.1259 0.8331
S 2.9861 -2.3950 0.1872
H 0.3732 0.1371 -2.4647
H -2.9791 -0.0205 1.6650
H 1.6385 1.8850 -0.1618
C -0.4251 0.8760 -2.5291
H 1.1329 -0.3466 -0.3525
H -1.0578 -1.2920 1.5613
H -2.2795 3.5843 -0.2461
C -2.5906 0.6718 0.9250
C 1.0908 -3.1121 1.7374
H -1.7120 3.7579 -1.9040
C -0.5854 -0.6527 0.8197
H -2.9926 2.6069 -1.5338
H 0.1513 -3.1466 2.2675
H 4.1275 -4.3710 1.0413

Rotational constants (GHz): 1.365, 0.279, 0.250

### C=C(/C=C\c1cccs1)c1ccc(Cl)cc1, C14H11ClS

27
C=C(/C=C\c1cccs1)c1ccc(Cl)cc1
C 0.3120 0.7203 -1.2925
H 1.2703 1.2023 -1.1571
H 2.6106 1.1686 2.1933
C -2.1408 -0.5424 -1.6384
C -1.9328 0.3037 -0.5557
H -1.3152 3.3959 1.9772
H 0.9119 -0.2933 -3.0927
C -1.1076 -0.7499 -2.5402
H -3.0867 -1.0449 -1.7765
C 0.7753 -2.6230 0.7866
Cl -1.3480 -1.8180 -3.8822
H 1.0086 2.8269 1.9826
C -1.4602 2.7173 1.1480
C -0.7074 0.9422 -0.3640
C 2.0568 -2.7410 0.3271
C 0.1200 -0.1201 -2.3792
C 1.6964 0.9000 1.6763
H 0.0535 -3.4239 0.7474
C 0.5082 -1.3372 1.3226
H -2.7258 0.4470 0.1659
C 1.5864 -0.4921 1.2570
C -0.4981 1.8480 0.7918
C 0.7820 1.8759 1.5146
S 2.9404 -1.2942 0.5520
H 2.5256 -3.5991 -0.1235
H -0.4382 -1.0391 1.7473
H -2.3970 2.7702 0.6124

Rotational constants (GHz): 0.559, 0.373, 0.259

### C=C(/C=C/c1cccs1)c1cccs1, C12H10S2

24
C=C(/C=C/c1cccs1)c1cccs1
C 0.7778 0.3611 -0.1503
C -0.1979 0.6310 -1.0362
C -3.0291 -0.7239 0.9524
C -1.5818 0.1801 -0.9374
C 4.3900 1.1571 0.3015
H -3.9543 -2.0044 2.5042
C 3.1486 0.5735 0.6641
C 4.3147 1.8410 -0.8777
C -2.2584 -2.8435 1.4687
H -2.2572 1.4424 -2.4912
S -1.1833 -2.3349 0.2386
C -1.9782 -0.8121 0.0774
C -3.1897 -1.8867 1.7526
S 2.7404 1.7796 -1.5507
C 2.1465 0.8223 -0.2426
H 5.0979 2.3748 -1.3883
H 2.9877 -0.0109 1.5575
H 0.5592 -0.2455 0.7200
C -2.5160 0.6844 -1.7649
H -3.6519 0.1552 1.0189
H 5.2940 1.0733 0.8838
H -2.1429 -3.8146 1.9190
H -3.5400 0.3445 -1.7241
H 0.0241 1.2564 -1.8952

Rotational constants (GHz): 1.278, 0.262, 0.230